**Electron affinities of radicals (calculated, gas phase, 298.15 K, from a machine-learned potential, ±2 kJ/mol)**

radical: anion; electron affinity (kJ/mol)
[O]Cc1ccnc([N+](=O)[O-])n1: O=[N+]([O-])c1nccc(C[O-])n1; 283.5
[O]c1ccnc([N+](=O)[O-])n1: O=[N+]([O-])c1nccc([O-])n1; 406.6
O=[N+]([O-])c1nccc([S])n1: O=[N+]([O-])c1nccc([S-])n1; 361.9
[O]Cc1ccnc(Br)n1: [O-]Cc1ccnc(Br)n1; 261.2
[O]Cc1ccnc(C(F)(F)F)n1: [O-]Cc1ccnc(C(F)(F)F)n1; 267.4